# Heats of reaction (computed, isolated molecules, 298.15 K, machine-learned potential, ±0.8 kcal/mol)

| reaction | type | reaction enthalpy (kcal/mol) | ΔG (kcal/mol) | log10 K |
| --- | --- | --- | --- | --- |
| C[Si](C)(C)C1OC1c1ccc(N)cc1 + chlorine (ClCl) -> C[Si](C)(C)C1OC1c1ccc(N)cc1Cl + hydrogen chloride (Cl) | chlorination of the aromatic ring | -29.9 | -29.0 | 21.3 |
| C[Si](C)(C)C1OC1c1ccc(N)cc1 + water (O) -> C[Si](C)(C)C(O)C(O)c1ccc(N)cc1 | opening of the epoxide with water | -20.4 | -9.0 | 6.6 |
| C[Si](C)(C)C1OC1c1ccc(N)cc1 + nitric acid (O[N+](=O)[O-]) -> C[Si](C)(C)C1OC1c1ccc(N)c([N+](=O)[O-])c1 + water (O) | nitration of the aromatic ring with nitric acid | -32.7 | -30.8 | 22.6 |
| C[Si](C)(C)C1OC1c1ccc(N)cc1 + chlorine (ClCl) -> C[Si](C)(C)C1OC1c1ccc(N)c(Cl)c1 + hydrogen chloride (Cl) | chlorination of the aromatic ring | -30.6 | -29.7 | 21.8 |